Effects of one substituent, calculated (isolated molecules, 298.15 K, machine-learned potential, ±0.02 eV)

Bond dissociation enthalpy

| substituent | molecule | product | bond dissociation enthalpy (eV) |
| --- | --- | --- | --- |
| 4-chlorophenyl | CC(=O)CCCC(Cl)c1ccc(Cl)cc1 | CC(=O)CCC[C](Cl)c1ccc(Cl)cc1 + [H] | 3.635 |
| methylthio | CSC(Cl)CCCC(C)=O | CS[C](Cl)CCCC(C)=O + [H] | 3.928 |
| hydroxy | CC(=O)CCCC(O)Cl | CC(=O)CCC[C](O)Cl + [H] | 4.082 |
| methyl | CC(=O)CCCC(C)Cl | C[C](Cl)CCCC(C)=O + [H] | 4.176 |
| H | CC(=O)CCCCCl | CC(=O)CCC[CH]Cl + [H] | 4.201 |
| carboxymethyl | CC(=O)CCCC(Cl)CC(=O)O | CC(=O)CCC[C](Cl)CC(=O)O + [H] | 4.205 |

| substituent | molecule | product | bond dissociation enthalpy (eV) |
| --- | --- | --- | --- |
| dimethylphosphino | CP(C)COCOCC(F)(F)F | CP(C)C[O] + [CH2]OCC(F)(F)F | 3.592 |
| chloro | FC(F)(F)COCOCCl | [CH2]OCC(F)(F)F + [O]CCl | 3.868 |
| bromo | FC(F)(F)COCOCBr | [CH2]OCC(F)(F)F + [O]CBr | 3.876 |
| H | COCOCC(F)(F)F | C[O] + [CH2]OCC(F)(F)F | 3.908 |
| 4-cyanophenyl | N#Cc1ccc(COCOCC(F)(F)F)cc1 | N#Cc1ccc(C[O])cc1 + [CH2]OCC(F)(F)F | 3.914 |
| chloromethyl | FC(F)(F)COCOCCCl | [CH2]OCC(F)(F)F + [O]CCCl | 3.918 |
| methoxycarbonyl | COC(=O)COCOCC(F)(F)F | COC(=O)C[O] + [CH2]OCC(F)(F)F | 4.020 |

Deprotonation enthalpy

| substituent | molecule | product | deprotonation enthalpy (eV) |
| --- | --- | --- | --- |
| carboxy | O=C(O)N1CCC(C(F)(F)F)CC1=O | O=C(O)N1CCC(C(F)(F)F)[CH-]C1=O | 14.637 |
| nitro | O=C1CC(C(F)(F)F)CCN1[N+](=O)[O-] | O=C1[CH-]C(C(F)(F)F)CCN1[N+](=O)[O-] | 14.974 |
| cyano | N#CN1CCC(C(F)(F)F)CC1=O | N#CN1CCC(C(F)(F)F)[CH-]C1=O | 14.999 |
| methylsulfonyl | CS(=O)(=O)N1CCC(C(F)(F)F)CC1=O | CS(=O)(=O)N1CCC(C(F)(F)F)[CH-]C1=O | 15.048 |
| formyl | O=CN1CCC(C(F)(F)F)CC1=O | O=CN1CCC(C(F)(F)F)[CH-]C1=O | 15.051 |
| carbamoyl | NC(=O)N1CCC(C(F)(F)F)CC1=O | NC(=O)N1CCC(C(F)(F)F)[CH-]C1=O | 15.110 |
| acetyl | CC(=O)N1CCC(C(F)(F)F)CC1=O | CC(=O)N1CCC(C(F)(F)F)[CH-]C1=O | 15.149 |
| trifluoromethyl | O=C1CC(C(F)(F)F)CCN1C(F)(F)F | O=C1[CH-]C(C(F)(F)F)CCN1C(F)(F)F | 15.259 |
| methoxycarbonyl | COC(=O)N1CCC(C(F)(F)F)CC1=O | COC(=O)N1CCC(C(F)(F)F)[CH-]C1=O | 15.304 |
| acetoxy | CC(=O)ON1CCC(C(F)(F)F)CC1=O | CC(=O)ON1CCC(C(F)(F)F)[CH-]C1=O | 15.346 |
| fluoro | O=C1CC(C(F)(F)F)CCN1F | O=C1[CH-]C(C(F)(F)F)CCN1F | 15.378 |
| acetamido | CC(=O)NN1CCC(C(F)(F)F)CC1=O | CC(=O)NN1CCC(C(F)(F)F)[CH-]C1=O | 15.384 |
| hydroxy | O=C1CC(C(F)(F)F)CCN1O | O=C1[CH-]C(C(F)(F)F)CCN1O | 15.421 |
| bromo | O=C1CC(C(F)(F)F)CCN1Br | O=C1[CH-]C(C(F)(F)F)CCN1Br | 15.421 |
| chloro | O=C1CC(C(F)(F)F)CCN1Cl | O=C1[CH-]C(C(F)(F)F)CCN1Cl | 15.430 |
| ethynyl | C#CN1CCC(C(F)(F)F)CC1=O | C#CN1CCC(C(F)(F)F)[CH-]C1=O | 15.436 |
| hydroxymethyl | O=C1CC(C(F)(F)F)CCN1CO | O=C1[CH-]C(C(F)(F)F)CCN1CO | 15.515 |
| vinyl | C=CN1CCC(C(F)(F)F)CC1=O | C=CN1CCC(C(F)(F)F)[CH-]C1=O | 15.517 |
| phenyl | O=C1CC(C(F)(F)F)CCN1c1ccccc1 | O=C1[CH-]C(C(F)(F)F)CCN1c1ccccc1 | 15.530 |
| methylthio | CSN1CCC(C(F)(F)F)CC1=O | CSN1CCC(C(F)(F)F)[CH-]C1=O | 15.564 |
| methoxy | CON1CCC(C(F)(F)F)CC1=O | CON1CCC(C(F)(F)F)[CH-]C1=O | 15.612 |
| aminomethyl | NCN1CCC(C(F)(F)F)CC1=O | NCN1CCC(C(F)(F)F)[CH-]C1=O | 15.683 |
| amino | NN1CCC(C(F)(F)F)CC1=O | NN1CCC(C(F)(F)F)[CH-]C1=O | 15.698 |
| benzyl | O=C1CC(C(F)(F)F)CCN1Cc1ccccc1 | O=C1[CH-]C(C(F)(F)F)CCN1Cc1ccccc1 | 15.701 |
| cyclopropyl | O=C1CC(C(F)(F)F)CCN1C1CC1 | O=C1[CH-]C(C(F)(F)F)CCN1C1CC1 | 15.717 |
| dimethylamino | CN(C)N1CCC(C(F)(F)F)CC1=O | CN(C)N1CCC(C(F)(F)F)[CH-]C1=O | 15.750 |
| tert-butyl | CC(C)(C)N1CCC(C(F)(F)F)CC1=O | CC(C)(C)N1CCC(C(F)(F)F)[CH-]C1=O | 15.815 |
| H | O=C1CC(C(F)(F)F)CCN1 | O=C1[CH-]C(C(F)(F)F)CCN1 | 15.831 |
| methyl | CN1CCC(C(F)(F)F)CC1=O | CN1CCC(C(F)(F)F)[CH-]C1=O | 15.866 |
| ethyl | CCN1CCC(C(F)(F)F)CC1=O | CCN1CCC(C(F)(F)F)[CH-]C1=O | 15.872 |
| isopropyl | CC(C)N1CCC(C(F)(F)F)CC1=O | CC(C)N1CCC(C(F)(F)F)[CH-]C1=O | 15.896 |